# Reaction enthalpies from bond strengths (computed, gas phase, 298.15 K, bond dissociation enthalpies in kcal/mol, ±0.4 kcal/mol)

Nc1conn1 + S -> NS + c1conn1; broken N-C in Nc1conn1 111.3, S-H in S 90.9; formed N-S in NS 66.6, C-H in c1conn1 122.2; ΔH 202.2 - 188.8 = 13.4 kcal/mol